Bond strengths of CP(C)CN=C=S (calculated, gas phase, 298.15 K, machine-learned potential, ±1.8 kJ/mol):

bond: radicals formed, bond dissociation enthalpy (kJ/mol)
C-P: C[P]C + [CH2]N=C=S, 272
C-N: [CH2]P(C)C + [N]=C=S, 292
C-P: [CH3] + C[P]CN=C=S, 320
C-H: CP(C)[CH]N=C=S + [H], 369
C-H: [CH2]P(C)CN=C=S + [H], 411